Geometry, calculated (gas phase, Å, at the energy minimum)

33
C14H15F3O
H 2.4356 -0.1689 1.8902
C 0.4714 -2.8719 2.4012
H 1.6981 1.1226 0.1480
F 1.5045 -4.4796 3.7726
O -1.7165 3.4497 -3.2313
H 0.5373 1.2572 -3.4981
H 0.4737 -0.6811 -1.9542
H 1.3809 2.2163 -2.2800
H -0.2033 2.3789 0.3108
C 0.8461 0.5341 -0.1984
C -0.4543 -2.6714 1.3816
C -0.6600 1.7673 -1.7336
C -1.1092 3.1755 -1.9670
F -0.3934 -3.7074 4.4239
C 1.5109 -1.9702 2.5863
H -2.8468 4.5305 -1.7900
C 0.3213 -4.0336 3.3349
H -1.0534 -1.4238 -0.2442
C -0.4003 1.4601 -0.2442
C 0.6565 1.4097 -2.4271
H -1.4399 1.1026 -2.1152
H -0.4130 3.9455 -1.6435
H -1.2592 -3.3774 1.2380
C -0.3306 -1.5696 0.5484
H 2.1390 -0.1181 -1.8488
H -1.2661 0.9912 0.2206
H -3.2661 2.7489 -1.9556
F -0.3054 -5.0651 2.7582
C 1.6240 -0.8695 1.7448
C 0.7095 -0.6516 0.7163
C 1.1030 0.1657 -1.6701
C -2.5236 3.5316 -2.0518
H 2.2295 -2.1283 3.3774

Structure: FC(F)(F)c1ccc([C@H]2CC[C@H]([C@@H]3CO3)C2)cc1

33
C14H15F3O
F -2.3081 4.7880 2.9346
H 1.8022 -4.2479 -2.1475
C 1.7652 -0.4650 -0.2987
H 1.6849 -0.7565 0.7483
H -0.7947 -1.4162 -0.3697
C -1.2204 2.7889 2.3349
H -1.2729 -0.4753 -1.7887
H 2.7143 -1.7237 -1.8345
H -0.9049 4.4098 0.9684
C -1.7788 3.6590 3.4186
H 2.6482 0.1656 -0.3872
H -0.4411 -0.4459 1.7436
C -1.0896 1.4196 2.5512
C 0.5369 -1.7080 -2.0336
C -0.7981 3.3484 1.1374
H 0.4162 -5.1214 -2.9786
F -0.8359 4.0217 4.3027
F -2.7370 3.0365 4.1154
H 0.7251 -1.2078 -2.9889
C 0.4889 0.2894 -0.7185
H -1.4265 0.9864 3.4817
O -0.1112 -3.9889 -1.2579
H -0.9483 -3.0408 -2.9420
C 1.8303 -1.7191 -1.1991
C -0.1054 1.1609 0.3523
H 0.7283 0.9256 -1.5754
C 0.7429 -4.2904 -2.3674
C -0.5354 0.6171 1.5662
C -0.0429 -3.0591 -2.3427
H 0.0750 2.9700 -0.7804
C -0.2468 2.5329 0.1556
C -0.4182 -0.8365 -1.2167
H 1.8579 -2.6173 -0.5835

Structure: FC(F)(F)c1ccc([C@H]2CC[C@@H]([C@H]3CO3)C2)cc1

28
C10H15N3
H 3.4523 -2.1758 1.6351
H -0.5153 2.3039 0.0187
N -2.4847 1.5713 0.2672
C -0.9187 -0.1647 1.1360
C 3.4793 -2.1292 -0.5085
C 2.7645 -1.7550 -1.6418
H -1.5685 0.1108 -1.8180
C -0.7917 0.5767 -1.2045
H 4.4486 -2.5970 -0.5981
H -1.8194 3.0090 1.5190
H 1.2720 -1.1103 1.8491
C 2.9163 -1.8951 0.7389
N -0.3095 -0.3307 -0.1701
C 1.6706 -1.2912 0.8627
H -2.8703 -0.4817 0.3422
N -2.7081 2.6073 1.2182
H 0.0345 0.8434 -1.8607
H 0.9717 -0.9164 -2.4354
H -0.3759 0.5609 1.7593
H -1.6062 2.5661 -1.3480
C -2.3598 0.2740 0.9418
C 1.5175 -1.1583 -1.5353
H 3.1734 -1.9403 -2.6256
C -1.3260 1.8499 -0.5742
H -2.8714 0.3549 1.8963
H -3.2192 3.3433 0.7490
C 0.9451 -0.9063 -0.2762
H -0.9012 -1.1195 1.6628

Structure: NN1CCN(c2ccccc2)CC1

26
C7H12F2O4S
H -2.0706 -2.3946 3.0886
O -1.4215 -1.0048 -0.1580
H 2.2477 -0.5772 -1.2353
H -0.2702 0.9577 2.1920
H -0.6442 -3.4693 3.0557
H 0.8672 -1.6782 -1.3508
C 0.0303 2.8680 -1.9472
C -0.7598 -0.1725 0.4093
F 0.5927 3.9730 -2.5023
F -1.1386 2.6392 -2.6082
H -0.2141 3.0978 -0.9124
O -0.0071 -0.8934 4.1573
H -0.5926 0.1950 -2.0539
C 1.3105 -0.7717 -1.7545
H -1.2950 -2.8059 1.5213
H 1.1678 1.5860 -3.1782
H -1.8573 0.1342 2.2298
C 0.9547 1.6932 -2.1146
H 1.8891 1.9148 -1.5985
O 0.1332 0.6284 -0.1723
C -1.1388 -2.6252 2.5806
C -0.8251 0.0716 1.8940
C 0.3697 0.4001 -1.5889
S -0.0314 -1.2688 2.7766
O 1.1852 -1.5695 2.0820
H 1.5182 -0.9278 -2.8122

Structure: C[C@H](CC(F)F)OC(=O)CS(C)(=O)=O

38
C11H24O2Si
H 1.9001 2.4719 -3.3878
H -1.2072 -2.1271 2.2401
C 0.7767 -2.8946 1.7308
C 1.0128 1.8851 -3.1443
H 3.5231 0.7384 -1.5875
O -1.1838 1.0791 0.8917
H -3.3777 0.5915 -0.1152
C 0.6136 -2.2933 0.3195
H -0.2227 -2.7536 -0.2049
H 2.8339 -0.2176 -0.2795
H -2.3477 0.2439 2.3981
H -4.0430 -1.0562 -0.1064
C -0.1711 -1.7967 2.2557
H 2.1344 3.2466 -0.4447
H -1.9773 1.9793 2.5076
H 1.4836 -2.2616 -0.3320
H 0.0565 -1.3482 3.2202
H 0.1416 2.5293 -3.2718
H -3.0832 -0.5001 -1.4881
H -0.7303 0.7829 2.9004
H -1.2625 0.8246 -1.5938
H 1.7903 -2.7552 2.1045
C -0.4693 0.2181 -1.1478
H 0.9396 1.0768 -3.8740
O -2.0686 -0.9753 0.2664
H 1.3756 2.2786 0.8262
C -0.9113 -0.1582 0.2616
C -1.5779 1.0021 2.2497
H -0.4000 -0.6954 -1.7457
H 1.0102 -0.3215 1.1668
H 2.5915 -0.7104 -1.9561
Si 1.1151 1.2152 -1.3999
H 0.4826 -3.9312 1.8766
C -3.1956 -0.4445 -0.4041
C 1.2647 2.6341 -0.1982
C 2.6522 0.1511 -1.2893
H 0.3773 3.2661 -0.2270
C 0.1538 -0.9738 0.9824

Structure: COC(C[Si](C)(C)C)(OC)C1CCC1

25
C8H12N2O3
C 0.0697 -0.3294 -2.9775
H -0.9598 1.4349 -2.4145
C -0.2744 -1.1268 3.8920
H 1.7414 -0.2664 -0.2881
N -0.2660 -0.4286 1.5610
H -0.7536 -2.0132 3.4835
H -0.4334 1.5207 0.8516
C 1.0028 1.4453 -1.3973
H -0.8084 -1.8727 -3.9348
H 1.8164 1.3795 -2.1129
H -0.9488 -0.6430 4.5953
C 1.3042 0.7133 -0.0837
H -1.7909 -1.1265 -2.7201
O 0.7277 0.8944 3.0913
C -0.9150 0.1595 -0.7001
N -0.9950 -1.0885 -3.3357
H 0.7933 2.4961 -1.1978
C 0.1100 -0.1237 2.8349
C -0.2524 0.7549 -1.9360
H -0.9468 -1.1534 1.4022
O -1.8877 -0.5611 -0.6781
H 1.9630 1.2591 0.5845
H 0.6208 -1.4173 4.4358
O 1.1732 -0.4408 -3.4682
C -0.0904 0.5339 0.5128

Structure: CC(=O)N[C@H]1CC[C@@H](C(N)=O)C1=O